# Computed electron affinities of radicals (gas phase, 298.15 K, from a machine-learned potential, ±2 kJ/mol)

| radical | anion | electron affinity (kJ/mol) |
| --- | --- | --- |
| COC(=O)[CH]NC(=O)OC | COC(=O)[CH-]NC(=O)OC | 148 |
| COC(=O)C[N]C(=O)OC | COC(=O)C[N-]C(=O)OC | 280 |